Calculated positions (Å), relaxed positions (Å), forces (kJ/mol/Å, ±0.9) and work on the way back, half of force times distance (kJ/mol), a distorted molecule. Atoms in the order of the SMILES, hydrogens last

## O=C(O)[C@H](S)NBr

atom x y z x0 y0 z0 Fx Fy Fz work
O1 -0.828 1.577 -0.662 -0.828 1.577 -0.662 0.9 1.7 -1.5 0.0
C2 -0.921 0.494 -0.153 -0.921 0.494 -0.153 1.7 1.3 -0.3 0.0
O3 -2.078 -0.108 0.142 -2.078 -0.108 0.142 -1.9 -1.9 1.4 0.0
C4 0.282 -0.344 0.255 0.282 -0.344 0.255 0.4 -12.8 2.4 0.0
S5 0.780 0.276 1.887 0.780 0.276 1.887 0.0 1.0 1.7 0.0
N6 1.420 -0.199 -0.635 1.420 -0.199 -0.635 -64.8 -406.9 67.6 0.0
Br7 0.948 -0.883 -2.353 0.948 -0.883 -2.353 3.2 1.8 5.0 0.0
H8 -2.785 0.499 -0.112 -2.785 0.499 -0.112 0.9 -0.2 -0.5 0.0
H9 0.000 -1.391 0.321 0.000 -1.391 0.321 -0.3 1.9 1.3 0.0
H10 1.644 -0.718 2.118 1.644 -0.718 2.118 0.1 -0.2 -0.1 0.0
H11 1.528 0.719 -0.796 1.538 0.799 -0.809 59.9 414.3 -76.9 17.4

Sum of the work: 17.4 kJ/mol. Energy above the relaxed shape: 15.8 kJ/mol